Bonds broken and formed (computed, gas phase, 298.15 K, bond dissociation enthalpies in kJ/mol, machine-learned potential, ±2 kJ/mol)

NCCCc1cccs1 + methane (C) -> 2-methylthiophene (Cc1cccs1) + CCCN: ΔH 15.3 kJ/mol
  broken: C-C in NCCCc1cccs1 454.5, C-H in methane (C) 438.0
  formed: C-C in 2-methylthiophene (Cc1cccs1) 453.0, C-H in CCCN 424.2